Calculated electron affinities of radicals (isolated molecules, 298.15 K, ±0.03 eV):

radical: anion | electron affinity (eV)
[CH2]C(=O)NCNc1cccc(CN)c1: [CH2-]C(=O)NCNc1cccc(CN)c1 | 1.847
CC(=O)[N]CNc1cccc(CN)c1: CC(=O)[N-]CNc1cccc(CN)c1 | 3.045
CC(=O)NC[N]c1cccc(CN)c1: CC(=O)NC[N-]c1cccc(CN)c1 | 2.146
CC(=O)NCNc1cccc(C[NH])c1: CC(=O)NCNc1cccc(C[NH-])c1 | 1.503